Calculated bond strengths (gas phase, 298.15 K, ±2 kJ/mol)

COP(=O)(OC)C(C)CCBr:

bond  radicals formed                                bond dissociation enthalpy (kJ/mol)
C-O   [CH3] (methyl radical) + COP([O])(=O)C(C)CCBr  380.4
O-P   C[O] (methoxy radical) + CO[P](=O)C(C)CCBr     458.8
C-P   CO[P](=O)OC + C[CH]CCBr                        378.6
C-C   COP(=O)([CH]CCBr)OC + [CH3] (methyl radical)   366.1
C-C   C[CH]P(=O)(OC)OC + [CH2]CBr                    358.2
C-C   [CH2]C(C)P(=O)(OC)OC + [CH2]Br                 376.9
C-Br  [CH2]CC(C)P(=O)(OC)OC + [Br] (bromine atom)    302.7
C-H   [CH2]OP(=O)(OC)C(C)CCBr + [H] (hydrogen atom)  413.7
C-H   COP(=O)(OC)[C](C)CCBr + [H] (hydrogen atom)    394.9
C-H   [CH2]C(CCBr)P(=O)(OC)OC + [H] (hydrogen atom)  425.8
C-H   COP(=O)(OC)C(C)[CH]CBr + [H] (hydrogen atom)   400.2
C-H   COP(=O)(OC)C(C)C[CH]Br + [H] (hydrogen atom)   414.8

COP(=O)(OC)C(C)CCC#N:

bond  radicals formed                                 bond dissociation enthalpy (kJ/mol)
C-O   [CH3] (methyl radical) + COP([O])(=O)C(C)CCC#N  379.3
O-P   C[O] (methoxy radical) + CO[P](=O)C(C)CCC#N     457.3
C-P   CO[P](=O)OC + C[CH]CCC#N                        375.4
C-C   COP(=O)([CH]CCC#N)OC + [CH3] (methyl radical)   365.6
C-C   C[CH]P(=O)(OC)OC + [CH2]CC#N                    369.4
C-C   [CH2]C(C)P(=O)(OC)OC + [CH2]C#N                 346.8
C-C   [CH2]CC(C)P(=O)(OC)OC + [C]#N                   508.7
C-H   [CH2]OP(=O)(OC)C(C)CCC#N + [H] (hydrogen atom)  413.1
C-H   COP(=O)(OC)[C](C)CCC#N + [H] (hydrogen atom)    395.0
C-H   [CH2]C(CCC#N)P(=O)(OC)OC + [H] (hydrogen atom)  423.7
C-H   COP(=O)(OC)C(C)[CH]CC#N + [H] (hydrogen atom)   410.3
C-H   COP(=O)(OC)C(C)C[CH]C#N + [H] (hydrogen atom)   388.7

COP(=O)(OC)C(C)CCCN:

bond  radicals formed                                 bond dissociation enthalpy (kJ/mol)
C-O   [CH3] (methyl radical) + COP([O])(=O)C(C)CCCN   371.1
O-P   C[O] (methoxy radical) + CO[P](=O)C(C)CCCN      455.2
C-P   CO[P](=O)OC + C[CH]CCCN                         374.1
C-C   COP(=O)([CH]CCCN)OC + [CH3] (methyl radical)    352.9
C-C   C[CH]P(=O)(OC)OC + [CH2]CCN                     361.3
C-C   [CH2]C(C)P(=O)(OC)OC + [CH2]CN                  369.9
C-C   [CH2]CC(C)P(=O)(OC)OC + [CH2]N                  342.7
C-N   [CH2]CCC(C)P(=O)(OC)OC + [NH2] (amino radical)  358.8
C-H   [CH2]OP(=O)(OC)C(C)CCCN + [H] (hydrogen atom)   414.5
C-H   COP(=O)(OC)[C](C)CCCN + [H] (hydrogen atom)     395.3
C-H   [CH2]C(CCCN)P(=O)(OC)OC + [H] (hydrogen atom)   423.1
C-H   COP(=O)(OC)C(C)[CH]CCN + [H] (hydrogen atom)    405.4
C-H   COP(=O)(OC)C(C)C[CH]CN + [H] (hydrogen atom)    414.6
C-H   COP(=O)(OC)C(C)CC[CH]N + [H] (hydrogen atom)    386.0
N-H   COP(=O)(OC)C(C)CCC[NH] + [H] (hydrogen atom)    412.9

COP(=O)(OC)C(C)CCF:

bond  radicals formed                               bond dissociation enthalpy (kJ/mol)
C-O   [CH3] (methyl radical) + COP([O])(=O)C(C)CCF  378.3
O-P   C[O] (methoxy radical) + CO[P](=O)C(C)CCF     458.8
C-P   CO[P](=O)OC + C[CH]CCF                        375.1
C-C   COP(=O)([CH]CCF)OC + [CH3] (methyl radical)   367.3
C-C   C[CH]P(=O)(OC)OC + [CH2]CF                    367.2
C-C   [CH2]C(C)P(=O)(OC)OC + [CH2]F                 382.4
C-F   [CH2]CC(C)P(=O)(OC)OC + [F] (fluorine atom)   474.5
C-H   [CH2]OP(=O)(OC)C(C)CCF + [H] (hydrogen atom)  418.6
C-H   COP(=O)(OC)[C](C)CCF + [H] (hydrogen atom)    396.8
C-H   [CH2]C(CCF)P(=O)(OC)OC + [H] (hydrogen atom)  423.9
C-H   COP(=O)(OC)C(C)[CH]CF + [H] (hydrogen atom)   413.2
C-H   COP(=O)(OC)C(C)C[CH]F + [H] (hydrogen atom)   416.8

COP(=O)(OC)OC(C)CC[N+](=O)[O-]:

bond  radicals formed                                           bond dissociation enthalpy (kJ/mol)
C-O   [CH3] (methyl radical) + COP([O])(=O)OC(C)CC[N+](=O)[O-]  381.5
O-P   C[O] (methoxy radical) + CO[P](=O)OC(C)CC[N+](=O)[O-]     472.2
O-P   CO[P](=O)OC + CC([O])CC[N+](=O)[O-]                       483.4
C-O   COP([O])(=O)OC + C[CH]CC[N+](=O)[O-]                      400.2
C-C   COP(=O)(OC)O[CH]CC[N+](=O)[O-] + [CH3] (methyl radical)   384.5
C-C   C[CH]OP(=O)(OC)OC + [CH2]C[N+](=O)[O-]                    390.2
C-C   [CH2]C(C)OP(=O)(OC)OC + [CH2][N+](=O)[O-]                 392.5
C-H   [CH2]OP(=O)(OC)OC(C)CC[N+](=O)[O-] + [H] (hydrogen atom)  415.6
C-H   COP(=O)(OC)O[C](C)CC[N+](=O)[O-] + [H] (hydrogen atom)    412.1
C-H   [CH2]C(CC[N+](=O)[O-])OP(=O)(OC)OC + [H] (hydrogen atom)  434.0
C-H   COP(=O)(OC)OC(C)[CH]C[N+](=O)[O-] + [H] (hydrogen atom)   421.3
C-H   COP(=O)(OC)OC(C)C[CH][N+](=O)[O-] + [H] (hydrogen atom)   405.4
C-N   [CH2]CC(C)OP(=O)(OC)OC + O=[N+][O-]                       267.1

CSC(C)CCBr:

bond  radicals formed                       bond dissociation enthalpy (kJ/mol)
C-S   [CH3] (methyl radical) + CC([S])CCBr  307.9
C-S   C[S] + C[CH]CCBr                      303.1
C-C   CS[CH]CCBr + [CH3] (methyl radical)   345.0
C-C   C[CH]SC + [CH2]CBr                    337.1
C-C   [CH2]C(C)SC + [CH2]Br                 373.5
C-Br  [CH2]CC(C)SC + [Br] (bromine atom)    300.8
C-H   [CH2]SC(C)CCBr + [H] (hydrogen atom)  392.0
C-H   CS[C](C)CCBr + [H] (hydrogen atom)    385.8
C-H   [CH2]C(CCBr)SC + [H] (hydrogen atom)  421.9
C-H   CSC(C)[CH]CBr + [H] (hydrogen atom)   401.2
C-H   CSC(C)C[CH]Br + [H] (hydrogen atom)   414.6